Calculated bonds broken and formed (gas phase, 298.15 K, bond dissociation enthalpies in kJ/mol, from a machine-learned potential, ±2 kJ/mol):

CON1CC(F)CC1=O + F → CF + O=C1CC(F)CN1O
Broken: C-O in CON1CC(F)CC1=O 242, F-H in F 570
Formed: C-F in CF 461, O-H in O=C1CC(F)CN1O 334
ΔH = 812 - 795 = 17 kJ/mol

CSC1CC(=O)N(O)C1 + S → CSC1CC(=O)N(S)C1 + O
Broken: N-O in CSC1CC(=O)N(O)C1 288, S-H in S 380
Formed: N-S in CSC1CC(=O)N(S)C1 295, O-H in O 496
ΔH = 668 - 791 = -123 kJ/mol

CSC1CNC(=O)C1 + N → CN + O=C1CC(S)CN1
Broken: C-S in CSC1CNC(=O)C1 311, N-H in N 449
Formed: C-N in CN 352, S-H in O=C1CC(S)CN1 367
ΔH = 760 - 719 = 41 kJ/mol